## Calculated bonds broken and formed (gas phase, 298.15 K, bond dissociation enthalpies in kJ/mol, ±2 kJ/mol)

C=CC(OC=CN)C(F)F + hydrogen bromide, Br → C=CC(OC=CBr)C(F)F + ammonia, N; broken C-N in C=CC(OC=CN)C(F)F 428.4, Br-H in hydrogen bromide, Br 364.7; formed C-Br in C=CC(OC=CBr)C(F)F 338.2, N-H in ammonia, N 448.6; ΔH 793.1 - 786.8 = 6.3 kJ/mol